## Conformers of O=C(O)CC[C@H](O)[C@H](O)C(F)F, computed (gas phase, atoms numbered as in the SMILES, hydrogens last, ±0.4 kJ/mol)

conformer	shape	energy above the lowest (kJ/mol)
1	O1-C2-O3-H13 -1°; O1-C2-C4-C5 -6°; C2-C4-C5-C6 83°; C4-C5-C6-O7 -56°; C5-C6-O7-H19 -21°; hydrogen bond O7-H···O1 1.94 Å	0.00
2	O1-C2-O3-H13 1°; O1-C2-C4-C5 5°; C2-C4-C5-C6 -82°; C4-C5-C6-O7 50°; C5-C6-O7-H19 30°; hydrogen bond O7-H···O1 1.98 Å	1.92
3	O1-C2-O3-H13 0°; O1-C2-C4-C5 -145°; C2-C4-C5-C6 70°; C4-C5-C6-O7 -60°; C5-C6-O7-H19 -52°; hydrogen bond O9-H···O7 2.09 Å	9.72
4	O1-C2-O3-H13 0°; O1-C2-C4-C5 -8°; C2-C4-C5-C6 -72°; C4-C5-C6-O7 -65°; C5-C6-O7-H19 -64°; hydrogen bond O9-H···O7 2.15 Å	10.41
5	O1-C2-O3-H13 0°; O1-C2-C4-C5 -75°; C2-C4-C5-C6 60°; C4-C5-C6-O7 29°; C5-C6-O7-H19 -65°; hydrogen bond O7-H···O1 1.99 Å	12.81